# Computed tautomers (isolated molecules, 298.15 K, ±2 kJ/mol)

tautomer A: tautomer B, ΔH (A to B) (kJ/mol), ΔG (A to B) (kJ/mol), B at equilibrium (%)
- CC(=O)OCC(C)O[N+](=O)[O-]: C=C(O)OCC(C)O[N+](=O)[O-], 113.5, 113.3, <1
- C=CC(OC(=O)CCC)C(F)(F)F: C=CC(OC(O)=CCC)C(F)(F)F, 115.3, 115.2, <1
- CC(=O)Nc1ccc(N)[nH]1: CC(O)=NC1=NC(=N)CC1, 11.4, 16.0, <1
- CC(=O)Nc1ccc(N)[nH]1: CC(=O)NC1=NC(N)=CC1, 11.3, 13.8, <1
- CC(=O)Nc1ccc(N)[nH]1: C=C(O)N=C1CC=C(N)N1, 115.1, 119.0, <1
- CC(=O)Nc1ccc(N)[nH]1: CC(O)=NC1=CCC(=N)N1, 67.7, 70.4, <1
- C#CCS(=O)(=O)NCOC(C)=O: C#CCS(=O)(=O)NCOC(=C)O, 122.1, 123.0, <1
- CC(C)COC(=O)CC(=O)O: CC(C)COC(=O)C=C(O)O, 32.4, 36.2, <1
- CC(C)COC(=O)CC(=O)O: CC(C)COC(O)=CC(=O)O, 35.0, 39.0, <1
- NC(O)C[N+](=O)[O-]: NC(O)C=[N+]([O-])O, 49.9, 49.0, <1